**Conformers (computed, isolated molecules, atoms numbered as in the SMILES, hydrogens last, machine-learned potential, ±0.4 kJ/mol)**

CSCC#CCC=O:

conformer: shape | relative energy (kJ/mol)
1: C1-S2-C3-C4 62°; C5-C6-C7-O8 -137° | 0.00
2: C1-S2-C3-C4 -61°; C5-C6-C7-O8 -137° | 0.48
3: C1-S2-C3-C4 62°; C5-C6-C7-O8 139° | 0.49
4: C1-S2-C3-C4 -61°; C5-C6-C7-O8 -138° | 0.50
5: C1-S2-C3-C4 180°; C5-C6-C7-O8 138° | 4.93

COC(=O)[C@H](C=O)Cc1ccc(OC)cc1:

1: C1-O2-C3-O4 3°; O2-C3-C5-C6 -171°; C3-C5-C6-O7 -148°; C3-C5-C8-C9 48°; C5-C8-C9-C10 84° | 0.00
2: C1-O2-C3-O4 -4°; O2-C3-C5-C6 21°; C3-C5-C6-O7 -141°; C3-C5-C8-C9 51°; C5-C8-C9-C10 -89° | 0.64
3: C1-O2-C3-O4 -3°; O2-C3-C5-C6 -86°; C3-C5-C6-O7 0°; C3-C5-C8-C9 -70°; C5-C8-C9-C10 -82° | 0.93
4: C1-O2-C3-O4 -3°; O2-C3-C5-C6 -86°; C3-C5-C6-O7 -1°; C3-C5-C8-C9 -72°; C5-C8-C9-C10 90° | 1.60
5: C1-O2-C3-O4 4°; O2-C3-C5-C6 -130°; C3-C5-C6-O7 -140°; C3-C5-C8-C9 -57°; C5-C8-C9-C10 92° | 1.65

N[C@H]1CCN(N)C(=O)C1:

1: H10-N1-C2-C3 65°; C4-N5-N6-H17 -130° | 0.00
2: H10-N1-C2-C3 -177°; C4-N5-N6-H17 112° | 0.34
3: H10-N1-C2-C3 -69°; C4-N5-N6-H17 -107° | 3.43
4: H10-N1-C2-C3 55°; C4-N5-N6-H17 128° | 15.91
5: H10-N1-C2-C3 -56°; C4-N5-N6-H17 134° | 19.12

CC(=O)C/C=C/C=C/C=C/[N+](=O)[O-]:

1: C1-C2-C4-C5 170°; C2-C4-C5-C6 -127°; C5-C6-C7-C8 -179°; C7-C8-C9-C10 -179°; C9-C10-N11-O12 -178° | 0.00
2: C1-C2-C4-C5 87°; C2-C4-C5-C6 -116°; C5-C6-C7-C8 179°; C7-C8-C9-C10 179°; C9-C10-N11-O12 0° | 1.14
3: C1-C2-C4-C5 -65°; C2-C4-C5-C6 -103°; C5-C6-C7-C8 -179°; C7-C8-C9-C10 -179°; C9-C10-N11-O12 -180° | 3.52
4: C1-C2-C4-C5 -74°; C2-C4-C5-C6 -107°; C5-C6-C7-C8 180°; C7-C8-C9-C10 180°; C9-C10-N11-O12 0° | 3.61
5: C1-C2-C4-C5 -84°; C2-C4-C5-C6 -21°; C5-C6-C7-C8 179°; C7-C8-C9-C10 180°; C9-C10-N11-O12 0° | 4.46

CC(=O)C/C=C/C=C/C=C\[N+](=O)[O-]:

1: C1-C2-C4-C5 -168°; C2-C4-C5-C6 129°; C5-C6-C7-C8 -180°; C7-C8-C9-C10 180°; C9-C10-N11-O12 -179° | 0.00
2: C1-C2-C4-C5 -88°; C2-C4-C5-C6 115°; C5-C6-C7-C8 -179°; C7-C8-C9-C10 -180°; C9-C10-N11-O12 0° | 0.99
3: C1-C2-C4-C5 -72°; C2-C4-C5-C6 -107°; C5-C6-C7-C8 179°; C7-C8-C9-C10 179°; C9-C10-N11-O12 -178° | 4.86
4: C1-C2-C4-C5 -83°; C2-C4-C5-C6 -15°; C5-C6-C7-C8 -179°; C7-C8-C9-C10 -180°; C9-C10-N11-O12 2° | 6.09

CC(=O)C/C=C/C=C\C=C/[N+](=O)[O-]:

1: C1-C2-C4-C5 -173°; C2-C4-C5-C6 125°; C5-C6-C7-C8 179°; C7-C8-C9-C10 -180°; C9-C10-N11-O12 177° | 0.00
2: C1-C2-C4-C5 83°; C2-C4-C5-C6 -117°; C5-C6-C7-C8 178°; C7-C8-C9-C10 -179°; C9-C10-N11-O12 -4° | 0.99
3: C1-C2-C4-C5 87°; C2-C4-C5-C6 24°; C5-C6-C7-C8 -179°; C7-C8-C9-C10 -179°; C9-C10-N11-O12 -1° | 3.14
4: C1-C2-C4-C5 180°; C2-C4-C5-C6 115°; C5-C6-C7-C8 41°; C7-C8-C9-C10 -169°; C9-C10-N11-O12 -175° | 4.22